Calculated reaction thermochemistry (gas phase, 298.15 K, ±0.02 eV):

reaction	ΔH (eV)	ΔG (eV)
CC(C)(C)C(O)CCO + chlorine, ClCl ⇌ CC(C)(C)C(O)C(Cl)CO + hydrogen chloride, Cl	-1.219	-1.150
CC(C)(C)C(O)CCO + chlorine, ClCl ⇌ CC(C)(CCl)C(O)CCO + hydrogen chloride, Cl	-1.156	-1.137
CC(C)(C)C(O)CCO + methane, C ⇌ neopentane, CC(C)(C)C + OCCCO	0.224	0.183
CC(C)(C)C(O)CCO ⇌ C=CC(O)C(C)(C)C + water, O	0.431	-0.074
CC(C)(C)C(O)CCO ⇌ CC(C)(C)C(O)CC=O + hydrogen, [H][H]	0.708	0.331
CC(C)(C)C(O)CCO ⇌ CC(C)(C)C(=O)CCO + hydrogen, [H][H]	0.577	0.188
CC(C)(C)C(O)CCO ⇌ CC(C)(C)C=CCO + water, O	0.492	-0.028
CC(C)(C)C(O)CCO + methane, C ⇌ CC(C)(C)CO + 1-propanol, CCCO	0.308	0.176
CC(C)(C)CC(O)Br + hydrogen chloride, Cl ⇌ CC(C)(C)CC(O)Cl + hydrogen bromide, Br	0.060	0.059
CC(C)(C)CC(O)Br + ammonia, N ⇌ CC(C)(C)CC(N)O + hydrogen bromide, Br	0.084	0.112
CC(C)(C)CC(O)Br ⇌ CC(C)(C)C=CBr + water, O	0.547	0.046
CC(C)(C)CC(O)Br ⇌ CC(C)(C)CC(=O)Br + hydrogen, [H][H]	0.411	0.025
CC(C)(C)CC(O)Br + methane, C ⇌ ethane, CC + CC(C)CC(O)Br	0.153	0.093
CC(C)(C)CC(O)Br + chlorine, ClCl ⇌ CC(C)(CCl)CC(O)Br + hydrogen chloride, Cl	-1.268	-1.234
CC(C)(C)CC(O)Br + chlorine, ClCl ⇌ CC(C)(C)CC(O)(Cl)Br + hydrogen chloride, Cl	-1.166	-1.115
CC(C)(C)CC(O)Br ⇌ CC(C)(C)C=CO + hydrogen bromide, Br	0.701	0.230
CC(C)(C)CC(O)C#N + water, O ⇌ CC(C)(C)CC(O)C(N)=O	-0.969	-0.482
CC(C)(C)CC(O)C#N + chlorine, ClCl ⇌ CC(C)(C)C(Cl)C(O)C#N + hydrogen chloride, Cl	-1.279	-1.237
CC(C)(C)CC(O)C#N ⇌ CC(C)(C)CC(=O)C#N + hydrogen, [H][H]	0.772	0.385
CC(C)(C)CC(O)C#N + methane, C ⇌ neopentane, CC(C)(C)C + CC(O)C#N	0.019	-0.021
CC(C)(C)CC(O)C#N + chlorine, ClCl ⇌ CC(C)(CCl)CC(O)C#N + hydrogen chloride, Cl	-1.301	-1.263
CC(C)(C)CC(O)C#N ⇌ CC(C)(C)C=CC#N + water, O	0.153	-0.341
CC(C)(C)CC(O)C#N + methane, C ⇌ hydrogen cyanide, C#N + CC(O)CC(C)(C)C	0.240	0.230
CC(C)(C)CC(O)O ⇌ CC(C)(C)CC(=O)O + hydrogen, [H][H]	0.011	-0.367
CC(C)(C)CC(O)O + methane, C ⇌ neopentane, CC(C)(C)C + CC(O)O	0.002	-0.035
CC(C)(C)CC(O)O + chlorine, ClCl ⇌ CC(C)(C)CC(O)(O)Cl + hydrogen chloride, Cl	-1.395	-1.355
CC(C)(C)CC(O)O ⇌ CC(C)(C)C=CO + water, O	0.634	0.135
CC(C)(C)CC(O)O + chlorine, ClCl ⇌ CC(C)(CCl)CC(O)O + hydrogen chloride, Cl	-1.315	-1.282